Bonds broken and formed, computed (isolated molecules, 298.15 K, bond dissociation enthalpies in kJ/mol, ±2 kJ/mol):

CC(=O)Nc1ccncc1 + S -> Sc1ccncc1 + CC(N)=O
Broken: C-N in CC(=O)Nc1ccncc1 460.8, S-H in S 380.5
Formed: C-S in Sc1ccncc1 366.7, N-H in CC(N)=O 466.9
ΔH = 841.3 - 833.6 = 7.7 kJ/mol

CC(=O)Oc1cc(-c2ccccc2)ccn1 + Br -> CC(=O)OBr + c1ccc(-c2ccncc2)cc1
Broken: O-C in CC(=O)Oc1cc(-c2ccccc2)ccn1 413.3, Br-H in Br 364.7
Formed: O-Br in CC(=O)OBr 177.8, C-H in c1ccc(-c2ccncc2)cc1 449.2
ΔH = 778.0 - 627.0 = 151.0 kJ/mol